Calculated reaction energies (gas phase, 298.15 K, ±0.8 kcal/mol)

reaction: type; reaction enthalpy (kcal/mol); ΔG (kcal/mol)
- C#Cc1nc2c(n1CO)CCOCC2 + ClCl ⇌ C#Cc1nc2c(n1CO)CC(Cl)OCC2 + Cl: chlorination of a saturated carbon; -32.3; -31.4